## Computed heats of reaction (gas phase, 298.15 K, from a machine-learned potential, ±0.03 eV)

reaction: reaction enthalpy (eV), ΔG (eV)
- CC(C)COC(=O)C(O)Cc1ccccc1 + C → CC(C)C + COC(=O)C(O)Cc1ccccc1: 0.266, 0.174
- CS(=O)(=O)C1CCCCC1CN + C → CC1CCCCC1S(C)(=O)=O + CN: 0.280, 0.167
- O=[N+]([O-])c1ccnc(Cc2ccccc2)c1 + O[N+](=O)[O-] → O=[N+]([O-])c1ccnc(Cc2ccccc2)c1[N+](=O)[O-] + O: -0.792, -0.708
- N#CC=C=COc1ccccc1 + Cl → N#CC=C(Cl)COc1ccccc1: -1.262, -0.764